**Calculated conformers (gas phase, atoms numbered as in the SMILES, hydrogens last, ±0.4 kJ/mol)**

CSc1c([C@H](O)c2ncncn2)nsc1C

conformer	shape	ΔE (kJ/mol)
1	C1-S2-C3-C4 -90°; C3-C4-C5-O6 68°; C4-C5-O6-H21 -142°; C4-C5-C7-N8 -42°; hydrogen bond O6-H···N12 2.02 Å	0.00
2	C1-S2-C3-C4 -88°; C3-C4-C5-O6 68°; C4-C5-O6-H21 -140°; C4-C5-C7-N8 -44°; hydrogen bond O6-H···N12 2.01 Å	0.49
3	C1-S2-C3-C4 -92°; C3-C4-C5-O6 -122°; C4-C5-O6-H21 -83°; C4-C5-C7-N8 104°	2.97
4	C1-S2-C3-C4 111°; C3-C4-C5-O6 68°; C4-C5-O6-H21 -139°; C4-C5-C7-N8 -43°; hydrogen bond O6-H···N12 2.02 Å	3.42

CSc1c(/C=N/[C@H]2CSCO2)cc(C#N)cc1C(C)C

conformer	shape	ΔE (kJ/mol)
1	C1-S2-C3-C4 72°; C3-C4-C5-N6 -160°; C5-N6-C7-C8 -118°; C16-C17-C18-C19 -51°	0.00
2	C1-S2-C3-C4 71°; C3-C4-C5-N6 -161°; C5-N6-C7-C8 -115°; C16-C17-C18-C19 66°	0.36
3	C1-S2-C3-C4 -84°; C3-C4-C5-N6 -179°; C5-N6-C7-C8 -113°; C16-C17-C18-C19 -61°	4.46
4	C1-S2-C3-C4 -99°; C3-C4-C5-N6 -179°; C5-N6-C7-C8 -121°; C16-C17-C18-C19 -66°	7.92
5	C1-S2-C3-C4 102°; C3-C4-C5-N6 175°; C5-N6-C7-C8 116°; C16-C17-C18-C19 -58°	9.26

CSc1c(/C=N\c2ccccc2O)ccc2cc[nH]c12

conformer	shape	ΔE (kJ/mol)
1	C1-S2-C3-C4 68°; C3-C4-C5-N6 -142°; C5-N6-C7-C8 44°; C11-C12-O13-H29 173°; hydrogen bond O13-H···N6 2.09 Å	0.00
2	C1-S2-C3-C4 -102°; C3-C4-C5-N6 -143°; C5-N6-C7-C8 46°; C11-C12-O13-H29 172°; hydrogen bond O13-H···N6 2.10 Å	4.87
3	C1-S2-C3-C4 -77°; C3-C4-C5-N6 -57°; C5-N6-C7-C8 -41°; C11-C12-O13-H29 -174°; hydrogen bond O13-H···N6 2.08 Å	7.15
4	C1-S2-C3-C4 106°; C3-C4-C5-N6 -134°; C5-N6-C7-C8 -112°; C11-C12-O13-H29 -171°; hydrogen bond O13-H···N6 2.27 Å	14.15

CSc1c(CCO)cccc1C(F)F

conformer	shape	ΔE (kJ/mol)
1	C1-S2-C3-C4 -89°; C3-C4-C5-C6 -84°; C4-C5-C6-O7 -63°; C5-C6-O7-H22 65°; C10-C11-C12-F13 -15°	0.00
2	C1-S2-C3-C4 -90°; C3-C4-C5-C6 -84°; C4-C5-C6-O7 -179°; C5-C6-O7-H22 -69°; C10-C11-C12-F13 -16°	2.36
3	C1-S2-C3-C4 -104°; C3-C4-C5-C6 84°; C4-C5-C6-O7 60°; C5-C6-O7-H22 -60°; C10-C11-C12-F13 92°	3.01
4	C1-S2-C3-C4 -89°; C3-C4-C5-C6 -84°; C4-C5-C6-O7 -177°; C5-C6-O7-H22 -176°; C10-C11-C12-F13 -15°	3.38
5	C1-S2-C3-C4 -105°; C3-C4-C5-C6 86°; C4-C5-C6-O7 177°; C5-C6-O7-H22 65°; C10-C11-C12-F13 90°	6.07